## Proton affinities (calculated, gas phase, 298.15 K, machine-learned potential, ±2 kJ/mol)

### C=CC(c1ccco1)S(C)=O

ion formed,atom,proton affinity (kJ/mol)
C=CC(c1ccco1)S(C)=[OH+],O,912

### C=CCC(C=C)S(C)=O

ion formed,atom,proton affinity (kJ/mol)
C=CCC(C=C)S(C)=[OH+],O,912

### C=CC(C#CC)SC#N

ion formed,atom,proton affinity (kJ/mol)
C=CC(C#CC)SC#[NH+],N,823
C=CC(C#CC)[SH+]C#N,S,729

### C=CC(C)SC#N

ion formed,atom,proton affinity (kJ/mol)
C=CC(C)SC#[NH+],N,819
C=CC(C)[SH+]C#N,S,719

### C=CC(C=C)SC#N

ion formed,atom,proton affinity (kJ/mol)
C=CC(C=C)SC#[NH+],N,823
C=CC(C=C)[SH+]C#N,S,728

### C=CC(C=O)SC#N

ion formed,atom,proton affinity (kJ/mol)
C=CC(C=O)SC#[NH+],N,813
C=CC(C=[OH+])SC#N,O,767
C=CC(C=O)[SH+]C#N,S,712

### C=CC(CC#N)SC#N

ion formed,atom,proton affinity (kJ/mol)
C=CC(CC#N)SC#[NH+],N,806
C=CC(CC#[NH+])SC#N,N,784
C=CC(CC#N)[SH+]C#N,S,697

### C=CC(CC(C)=O)SC#N

ion formed,atom,proton affinity (kJ/mol)
C=CC(CC(C)=O)SC#[NH+],N,834
C=CC(CC(C)=[OH+])SC#N,O,817